# Bond strengths, calculated (gas phase, 298.15 K, ±0.02 eV)

## CC(=O)Oc1ccc(N)nn1

bond: radicals formed | bond dissociation enthalpy (eV)
- C-H: CC(=O)Oc1[c]cc(N)nn1 + [H] | 4.889
- C-H: CC(=O)Oc1c[c]c(N)nn1 + [H] | 4.825
- C-N: CC(=O)Oc1cc[c]nn1 + [NH2] | 4.615
- C-O: CC([O])=O + Nc1cc[c]nn1 | 4.279
- C-H: [CH2]C(=O)Oc1ccc(N)nn1 + [H] | 4.270
- N-H: CC(=O)Oc1ccc([NH])nn1 + [H] | 4.151
- C-C: [CH3] + Nc1ccc(O[C]=O)nn1 | 4.043
- C-O: C[C]=O + Nc1ccc([O])nn1 | 3.278

## CSCCC#N

- C-C: [CH2]CSC + [C]#N | 5.172
- C-H: [CH2]SCCC#N + [H] | 4.063
- C-H: CS[CH]CC#N + [H] | 4.059
- C-H: CSC[CH]C#N + [H] | 3.962
- C-C: [CH2]SC + [CH2]C#N | 3.241
- C-S: [CH3] + N#CCC[S] | 3.208
- C-S: C[S] + [CH2]CC#N | 3.175

## Cc1ccc(CN(C)C(=O)CC#N)cc1

- C-C: [CH2]C(=O)N(C)Cc1ccc(C)cc1 + [C]#N | 5.017
- C-H: Cc1c[c]c(CN(C)C(=O)CC#N)cc1 + [H] | 4.882
- C-H: Cc1[c]cc(CN(C)C(=O)CC#N)cc1 + [H] | 4.877
- C-C: [CH3] + CN(Cc1cc[c]cc1)C(=O)CC#N | 4.488
- C-C: Cc1cc[c]cc1 + [CH2]N(C)C(=O)CC#N | 4.198
- C-N: C[N]Cc1ccc(C)cc1 + N#CC[C]=O | 4.111
- C-H: [CH2]N(Cc1ccc(C)cc1)C(=O)CC#N + [H] | 4.070
- C-H: Cc1ccc(CN(C)C(=O)[CH]C#N)cc1 + [H] | 3.986
- C-N: Cc1ccc(C[N]C(=O)CC#N)cc1 + [CH3] | 3.917
- C-H: [CH2]c1ccc(CN(C)C(=O)CC#N)cc1 + [H] | 3.890
- C-H: Cc1ccc([CH]N(C)C(=O)CC#N)cc1 + [H] | 3.767
- C-N: [CH2]c1ccc(C)cc1 + C[N]C(=O)CC#N | 3.428
- C-C: Cc1ccc(CN(C)[C]=O)cc1 + [CH2]C#N | 3.328

## CS(=O)(=O)Cc1cccc(C(=O)N=[N+]=[N-])c1

- C-H: CS(=O)(=O)Cc1cc[c]c(C(=O)N=[N+]=[N-])c1 + [H] | 4.943
- C-H: CS(=O)(=O)Cc1[c]c(C(=O)N=[N+]=[N-])ccc1 + [H] | 4.934
- C-H: CS(=O)(=O)Cc1[c]ccc(C(=O)N=[N+]=[N-])c1 + [H] | 4.924
- C-H: CS(=O)(=O)Cc1c[c]cc(C(=O)N=[N+]=[N-])c1 + [H] | 4.920
- C-C: [CH2]S(C)(=O)=O + [N-]=[N+]=NC(=O)c1c[c]ccc1 | 4.642
- C-H: [CH2]S(=O)(=O)Cc1cccc(C(=O)N=[N+]=[N-])c1 + [H] | 4.551
- C-C: CS(=O)(=O)Cc1c[c]ccc1 + [N-]=[N+]=N[C]=O | 4.536
- C-H: CS(=O)(=O)[CH]c1cccc(C(=O)N=[N+]=[N-])c1 + [H] | 4.024
- C-N: CS(=O)(=O)Cc1cccc([C]=O)c1 + [N]=[N+]=[N-] | 3.442
- C-S: [CH3] + [N-]=[N+]=NC(=O)c1cccc(C[S](=O)=O)c1 | 3.158
- C-S: C[S](=O)=O + [CH2]c1cccc(C(=O)N=[N+]=[N-])c1 | 2.641

## COC(=O)CCCCC(=O)OC

- C-O: C[O] + COC(=O)CCCC[C]=O | 4.354
- C-H: COC(=O)C[CH]CCC(=O)OC + [H] | 4.337
- C-H: [CH2]OC(=O)CCCCC(=O)OC + [H] | 4.307
- C-C: CO[C]=O + [CH2]CCCC(=O)OC | 4.091
- C-H: COC(=O)[CH]CCCC(=O)OC + [H] | 4.084
- C-C: [CH2]CC(=O)OC + [CH2]CC(=O)OC | 3.905
- C-O: [CH3] + COC(=O)CCCCC([O])=O | 3.796
- C-C: [CH2]C(=O)OC + [CH2]CCC(=O)OC | 3.765

## O=C(OCF)OCF

- C-F: [CH2]OC(=O)OCF + [F] | 4.998
- C-H: O=C(O[CH]F)OCF + [H] | 4.440
- C-O: O=[C]OCF + [O]CF | 4.192
- C-O: [O]C(=O)OCF + [CH2]F | 4.125

## COC(=O)C1CC(N)CO1

- N-H: COC(=O)C1CC([NH])CO1 + [H] | 4.370
- C-H: [CH2]OC(=O)C1CC(N)CO1 + [H] | 4.344
- C-O: C[O] + NC1COC([C]=O)C1 | 4.333
- C-H: COC(=O)C1[CH]C(N)CO1 + [H] | 4.300
- C-H: COC(=O)C1CC(N)[CH]O1 + [H] | 4.078
- C-H: COC(=O)C1C[C](N)CO1 + [H] | 4.030
- C-O: [CH3] + NC1COC(C([O])=O)C1 | 3.805
- C-C: CO[C]=O + NC1C[CH]OC1 | 3.771
- C-N: COC(=O)C1C[CH]CO1 + [NH2] | 3.712
- C-H: COC(=O)[C]1CC(N)CO1 + [H] | 3.661

## C=CCOCC=CN(C)C

- C-H: [CH]=CCOCC=CN(C)C + [H] | 4.822
- C-H: C=CCOC[C]=CN(C)C + [H] | 4.799
- C-H: C=[C]COCC=CN(C)C + [H] | 4.723
- C-H: C=CCOCC=[C]N(C)C + [H] | 4.656
- C-C: [CH2]OCC=C + [CH]=CN(C)C | 4.302
- C-C: [CH]=C + [CH2]OCC=CN(C)C | 4.198
- C-N: [CH]=CCOCC=C + C[N]C | 4.194
- C-H: [CH2]N(C)C=CCOCC=C + [H] | 3.939
- C-H: C=CCO[CH]C=CN(C)C + [H] | 3.546
- C-H: C=C[CH]OCC=CN(C)C + [H] | 3.484
- C-O: [CH2]C=C + CN(C)C=CC[O] | 3.079
- C-O: C=CC[O] + [CH2]C=CN(C)C | 3.051
- C-N: C=CCOCC=C[N]C + [CH3] | 2.966